Enthalpies of homolysis, computed (isolated molecules, 298.15 K, ±2 kJ/mol):

C=C(C)CC(=O)OC(C)C:

bond  radicals formed               enthalpy of homolysis (kJ/mol)
C-C   [CH2]C(=C)C + CC(C)O[C]=O     330.8
C-H   C=C(C)[CH]C(=O)OC(C)C + [H]   352.2
C-H   [CH2]C(=C)CC(=O)OC(C)C + [H]  371.4
C-C   C=C(C)CC(=O)O[CH]C + [CH3]    375.1
C-O   C=C(C)CC([O])=O + C[CH]C      378.8
C-C   C=[C]C + [CH2]C(=O)OC(C)C     394.4
C-H   C=C(C)CC(=O)O[C](C)C + [H]    415.7
C-C   C=[C]CC(=O)OC(C)C + [CH3]     420.5
C-O   C=C(C)C[C]=O + CC(C)[O]       421.7
C-H   [CH2]C(C)OC(=O)CC(=C)C + [H]  430.0
C-H   [CH]=C(C)CC(=O)OC(C)C + [H]   469.1

C=C(C)CC(=O)OC(C)CC1CCC1:

bond  radicals formed                     enthalpy of homolysis (kJ/mol)
C-C   [CH2]C(=C)C + CC(CC1CCC1)O[C]=O     331.2
C-H   C=C(C)[CH]C(=O)OC(C)CC1CCC1 + [H]   355.0
C-H   [CH2]C(=C)CC(=O)OC(C)CC1CCC1 + [H]  369.4
C-C   C=C(C)CC(=O)O[CH]C + [CH2]C1CCC1    371.1
C-C   C=C(C)CC(=O)O[CH]CC1CCC1 + [CH3]    377.4
C-O   C=C(C)CC([O])=O + C[CH]CC1CCC1      381.6
C-C   [CH2]C(C)OC(=O)CC(=C)C + [CH]1CCC1  384.2
C-C   C=[C]C + [CH2]C(=O)OC(C)CC1CCC1     395.1
C-H   C=C(C)CC(=O)OC(C)C[C]1CCC1 + [H]    407.9
C-H   C=C(C)CC(=O)O[C](C)CC1CCC1 + [H]    416.8
C-H   C=C(C)CC(=O)OC(C)CC1C[CH]C1 + [H]   418.7
C-H   C=C(C)CC(=O)OC(C)[CH]C1CCC1 + [H]   418.9
C-H   C=C(C)CC(=O)OC(C)CC1[CH]CC1 + [H]   420.6
C-C   C=[C]CC(=O)OC(C)CC1CCC1 + [CH3]     422.1
C-O   C=C(C)C[C]=O + CC([O])CC1CCC1       422.4
C-H   [CH2]C(CC1CCC1)OC(=O)CC(=C)C + [H]  430.5
C-H   [CH]=C(C)CC(=O)OC(C)CC1CCC1 + [H]   469.4

C=C(C)CC(=O)OC(C)Cc1ccc(Cl)cc1:

bond  radicals formed                           enthalpy of homolysis (kJ/mol)
C-C   C=C(C)CC(=O)O[CH]C + [CH2]c1ccc(Cl)cc1    327.8
C-C   [CH2]C(=C)C + CC(Cc1ccc(Cl)cc1)O[C]=O     336.8
C-H   C=C(C)[CH]C(=O)OC(C)Cc1ccc(Cl)cc1 + [H]   355.9
C-H   [CH2]C(=C)CC(=O)OC(C)Cc1ccc(Cl)cc1 + [H]  375.0
C-H   C=C(C)CC(=O)OC(C)[CH]c1ccc(Cl)cc1 + [H]   375.4
C-C   C=C(C)CC(=O)O[CH]Cc1ccc(Cl)cc1 + [CH3]    378.0
C-O   C=C(C)CC([O])=O + C[CH]Cc1ccc(Cl)cc1      386.1
C-C   C=[C]C + [CH2]C(=O)OC(C)Cc1ccc(Cl)cc1     399.7
C-Cl  C=C(C)CC(=O)OC(C)Cc1cc[c]cc1 + [Cl]       404.2
C-H   C=C(C)CC(=O)O[C](C)Cc1ccc(Cl)cc1 + [H]    413.8
C-C   C=[C]CC(=O)OC(C)Cc1ccc(Cl)cc1 + [CH3]     424.5
C-O   C=C(C)C[C]=O + CC([O])Cc1ccc(Cl)cc1       426.6
C-H   [CH2]C(Cc1ccc(Cl)cc1)OC(=O)CC(=C)C + [H]  427.8
C-C   [CH2]C(C)OC(=O)CC(=C)C + Clc1cc[c]cc1     443.5
C-H   [CH]=C(C)CC(=O)OC(C)Cc1ccc(Cl)cc1 + [H]   469.3
C-H   C=C(C)CC(=O)OC(C)Cc1[c]cc(Cl)cc1 + [H]    470.6
C-H   C=C(C)CC(=O)OC(C)Cc1c[c]c(Cl)cc1 + [H]    475.1

C=C(C)CC(C)OC(=O)CC(F)F:

bond  radicals formed                    enthalpy of homolysis (kJ/mol)
C-C   [CH2]C(=C)C + C[CH]OC(=O)CC(F)F    322.9
C-H   [CH2]C(=C)CC(C)OC(=O)CC(F)F + [H]  372.7
C-H   C=C(C)[CH]C(C)OC(=O)CC(F)F + [H]   372.8
C-C   C=C(C)C[CH]OC(=O)CC(F)F + [CH3]    382.0
C-C   [CH2]C(=O)OC(C)CC(=C)C + F[CH]F    385.5
C-O   C=C(C)C[CH]C + [O]C(=O)CC(F)F      393.3
C-C   C=C(C)CC(C)O[C]=O + [CH2]C(F)F     396.2
C-H   C=C(C)CC(C)OC(=O)[CH]C(F)F + [H]   414.3
C-H   C=C(C)C[C](C)OC(=O)CC(F)F + [H]    416.3
C-C   C=[C]C + [CH2]C(C)OC(=O)CC(F)F     419.1
C-C   C=[C]CC(C)OC(=O)CC(F)F + [CH3]     420.4
C-H   [CH2]C(CC(=C)C)OC(=O)CC(F)F + [H]  430.5
C-H   C=C(C)CC(C)OC(=O)C[C](F)F + [H]    430.7
C-O   C=C(C)CC(C)[O] + O=[C]CC(F)F       432.5
C-H   [CH]=C(C)CC(C)OC(=O)CC(F)F + [H]   470.9
C-F   C=C(C)CC(C)OC(=O)C[CH]F + [F]      507.4

C=CCC(=O)OC(C)C:

bond  radicals formed            enthalpy of homolysis (kJ/mol)
C-C   [CH2]C=C + CC(C)O[C]=O     324.9
C-H   C=C[CH]C(=O)OC(C)C + [H]   340.8
C-C   C=CCC(=O)O[CH]C + [CH3]    375.6
C-O   C=CCC([O])=O + C[CH]C      380.9
C-C   [CH]=C + [CH2]C(=O)OC(C)C  402.9
C-H   C=CCC(=O)O[C](C)C + [H]    415.6
C-O   C=CC[C]=O + CC(C)[O]       423.5
C-H   [CH2]C(C)OC(=O)CC=C + [H]  430.5
C-H   C=[C]CC(=O)OC(C)C + [H]    456.3
C-H   [CH]=CCC(=O)OC(C)C + [H]   465.3

C=CCC(C)OC(=O)CBr:

bond  radicals formed              enthalpy of homolysis (kJ/mol)
C-Br  [CH2]C(=O)OC(C)CC=C + [Br]   265.7
C-C   [CH2]C=C + C[CH]OC(=O)CBr    314.5
C-H   C=C[CH]C(C)OC(=O)CBr + [H]   365.7
C-C   C=CCC(C)O[C]=O + [CH2]Br     373.0
C-C   C=CC[CH]OC(=O)CBr + [CH3]    380.2
C-O   C=CC[CH]C + [O]C(=O)CBr      386.1
C-H   C=CCC(C)OC(=O)[CH]Br + [H]   390.8
C-H   C=CC[C](C)OC(=O)CBr + [H]    416.4
C-O   C=CCC(C)[O] + O=[C]CBr       416.7
C-C   [CH]=C + [CH2]C(C)OC(=O)CBr  425.7
C-H   [CH2]C(CC=C)OC(=O)CBr + [H]  430.9
C-H   C=[C]CC(C)OC(=O)CBr + [H]    453.0
C-H   [CH]=CCC(C)OC(=O)CBr + [H]   464.7

C=CCCC(=O)OC(C)CS(C)=O:

bond  radicals formed                    enthalpy of homolysis (kJ/mol)
C-S   C=CCCC(=O)OC(C)C[S]=O + [CH3]      229.0
C-S   [CH2]C(C)OC(=O)CCC=C + C[S]=O      229.3
C-C   [CH2]C=C + [CH2]C(=O)OC(C)CS(C)=O  301.2
C-H   C=C[CH]CC(=O)OC(C)CS(C)=O + [H]    361.1
C-O   C=CCCC([O])=O + C[CH]CS(C)=O       371.2
C-C   C=CCCC(=O)O[CH]CS(C)=O + [CH3]     371.4
C-C   C=CCCC(=O)O[CH]C + [CH2]S(C)=O     371.9
C-C   [CH2]CC=C + CC(CS(C)=O)O[C]=O      395.2
C-H   C=CC[CH]C(=O)OC(C)CS(C)=O + [H]    398.7
C-H   C=CCCC(=O)O[C](C)CS(C)=O + [H]     404.4
C-H   C=CCCC(=O)OC(C)[CH]S(C)=O + [H]    418.9
C-O   C=CCC[C]=O + CC([O])CS(C)=O        423.0
C-H   [CH2]S(=O)CC(C)OC(=O)CCC=C + [H]   424.2
C-C   [CH]=C + [CH2]CC(=O)OC(C)CS(C)=O   426.7
C-H   [CH2]C(CS(C)=O)OC(=O)CCC=C + [H]   430.7
C-H   C=[C]CCC(=O)OC(C)CS(C)=O + [H]     451.5
C-H   [CH]=CCCC(=O)OC(C)CS(C)=O + [H]    463.9

CC#CCC(C)OC(=O)CCN:

bond  radicals formed                enthalpy of homolysis (kJ/mol)
C-C   [CH2]C#CC + C[CH]OC(=O)CCN     324.7
C-C   [CH2]C(=O)OC(C)CC#CC + [CH2]N  334.9
C-N   [CH2]CC(=O)OC(C)CC#CC + [NH2]  363.4
C-H   CC#C[CH]C(C)OC(=O)CCN + [H]    374.4
C-H   [CH2]C#CCC(C)OC(=O)CCN + [H]   379.7
C-H   CC#CCC(C)OC(=O)C[CH]N + [H]    384.2
C-C   CC#CC[CH]OC(=O)CCN + [CH3]     384.3
C-O   CC#CC[CH]C + NCCC([O])=O       384.9
C-C   CC#CCC(C)O[C]=O + [CH2]CN      396.2
C-H   CC#CCC(C)OC(=O)[CH]CN + [H]    403.3
C-H   CC#CC[C](C)OC(=O)CCN + [H]     417.2
N-H   CC#CCC(C)OC(=O)CC[NH] + [H]    422.4
C-O   CC#CCC(C)[O] + NCC[C]=O        423.3
C-H   [CH2]C(CC#CC)OC(=O)CCN + [H]   429.9
C-C   [C]#CC + [CH2]C(C)OC(=O)CCN    523.5
C-C   [CH3] + [C]#CCC(C)OC(=O)CCN    524.3